**Calculated effects of one substituent (gas phase, 298.15 K, ±3 kJ/mol)**

**Bond dissociation enthalpy**

substituent	molecule	product	bond dissociation enthalpy (kJ/mol)
cyclopropyl	NC(=O)CCc1cccc(C2CC2)c1	NC(=O)[CH]Cc1cccc(C2CC2)c1 + [H]	394.2
methoxy	COc1cccc(CCC(N)=O)c1	COc1cccc(C[CH]C(N)=O)c1 + [H]	395.4
hydroxy	NC(=O)CCc1cccc(O)c1	NC(=O)[CH]Cc1cccc(O)c1 + [H]	395.6
methylthio	CSc1cccc(CCC(N)=O)c1	CSc1cccc(C[CH]C(N)=O)c1 + [H]	395.8
methyl	Cc1cccc(CCC(N)=O)c1	Cc1cccc(C[CH]C(N)=O)c1 + [H]	395.8
acetyl	CC(=O)c1cccc(CCC(N)=O)c1	CC(=O)c1cccc(C[CH]C(N)=O)c1 + [H]	396.1
ethynyl	C#Cc1cccc(CCC(N)=O)c1	C#Cc1cccc(C[CH]C(N)=O)c1 + [H]	396.2
fluoro	NC(=O)CCc1cccc(F)c1	NC(=O)[CH]Cc1cccc(F)c1 + [H]	396.3
isopropyl	CC(C)c1cccc(CCC(N)=O)c1	CC(C)c1cccc(C[CH]C(N)=O)c1 + [H]	396.4
chloro	NC(=O)CCc1cccc(Cl)c1	NC(=O)[CH]Cc1cccc(Cl)c1 + [H]	396.5
carboxy	NC(=O)CCc1cccc(C(=O)O)c1	NC(=O)[CH]Cc1cccc(C(=O)O)c1 + [H]	396.5
bromo	NC(=O)CCc1cccc(Br)c1	NC(=O)[CH]Cc1cccc(Br)c1 + [H]	396.6
trifluoromethyl	NC(=O)CCc1cccc(C(F)(F)F)c1	NC(=O)[CH]Cc1cccc(C(F)(F)F)c1 + [H]	396.7
aminomethyl	NCc1cccc(CCC(N)=O)c1	NCc1cccc(C[CH]C(N)=O)c1 + [H]	396.9
cyano	N#Cc1cccc(CCC(N)=O)c1	N#Cc1cccc(C[CH]C(N)=O)c1 + [H]	396.9
nitro	NC(=O)CCc1cccc([N+](=O)[O-])c1	NC(=O)[CH]Cc1cccc([N+](=O)[O-])c1 + [H]	397.1
methylsulfonyl	CS(=O)(=O)c1cccc(CCC(N)=O)c1	CS(=O)(=O)c1cccc(C[CH]C(N)=O)c1 + [H]	397.5
phenyl	NC(=O)CCc1cccc(-c2ccccc2)c1	NC(=O)[CH]Cc1cccc(-c2ccccc2)c1 + [H]	397.9
acetamido	CC(=O)Nc1cccc(CCC(N)=O)c1	CC(=O)Nc1cccc(C[CH]C(N)=O)c1 + [H]	400.5
benzyl	NC(=O)CCc1cccc(Cc2ccccc2)c1	NC(=O)[CH]Cc1cccc(Cc2ccccc2)c1 + [H]	407.6

substituent	molecule	product	bond dissociation enthalpy (kJ/mol)
dimethylamino	CN(C)c1cccc(S(=O)(=O)NCS(C)(=O)=O)c1	CN(C)c1c[c]cc(S(=O)(=O)NCS(C)(=O)=O)c1 + [H]	472.0
methylthio	CSc1cccc(S(=O)(=O)NCS(C)(=O)=O)c1	CSc1c[c]cc(S(=O)(=O)NCS(C)(=O)=O)c1 + [H]	473.3
amino	CS(=O)(=O)CNS(=O)(=O)c1cccc(N)c1	CS(=O)(=O)CNS(=O)(=O)c1c[c]cc(N)c1 + [H]	473.4
ethyl	CCc1cccc(S(=O)(=O)NCS(C)(=O)=O)c1	CCc1c[c]cc(S(=O)(=O)NCS(C)(=O)=O)c1 + [H]	473.6
methyl	Cc1cccc(S(=O)(=O)NCS(C)(=O)=O)c1	Cc1c[c]cc(S(=O)(=O)NCS(C)(=O)=O)c1 + [H]	473.7
methoxy	COc1cccc(S(=O)(=O)NCS(C)(=O)=O)c1	COc1c[c]cc(S(=O)(=O)NCS(C)(=O)=O)c1 + [H]	474.2
bromo	CS(=O)(=O)CNS(=O)(=O)c1cccc(Br)c1	CS(=O)(=O)CNS(=O)(=O)c1c[c]cc(Br)c1 + [H]	474.3
acetyl	CC(=O)c1cccc(S(=O)(=O)NCS(C)(=O)=O)c1	CC(=O)c1c[c]cc(S(=O)(=O)NCS(C)(=O)=O)c1 + [H]	474.3
H	CS(=O)(=O)CNS(=O)(=O)c1ccccc1	CS(=O)(=O)CNS(=O)(=O)c1c[c]ccc1 + [H]	474.4
hydroxy	CS(=O)(=O)CNS(=O)(=O)c1cccc(O)c1	CS(=O)(=O)CNS(=O)(=O)c1c[c]cc(O)c1 + [H]	474.4
vinyl	C=Cc1cccc(S(=O)(=O)NCS(C)(=O)=O)c1	C=Cc1c[c]cc(S(=O)(=O)NCS(C)(=O)=O)c1 + [H]	474.5
carbamoyl	CS(=O)(=O)CNS(=O)(=O)c1cccc(C(N)=O)c1	CS(=O)(=O)CNS(=O)(=O)c1c[c]cc(C(N)=O)c1 + [H]	474.6
mercapto	CS(=O)(=O)CNS(=O)(=O)c1cccc(S)c1	CS(=O)(=O)CNS(=O)(=O)c1c[c]cc(S)c1 + [H]	474.6
hydroxymethyl	CS(=O)(=O)CNS(=O)(=O)c1cccc(CO)c1	CS(=O)(=O)CNS(=O)(=O)c1c[c]cc(CO)c1 + [H]	474.6
formyl	CS(=O)(=O)CNS(=O)(=O)c1cccc(C=O)c1	CS(=O)(=O)CNS(=O)(=O)c1c[c]cc(C=O)c1 + [H]	474.7
ethynyl	C#Cc1cccc(S(=O)(=O)NCS(C)(=O)=O)c1	C#Cc1c[c]cc(S(=O)(=O)NCS(C)(=O)=O)c1 + [H]	475.2
chloro	CS(=O)(=O)CNS(=O)(=O)c1cccc(Cl)c1	CS(=O)(=O)CNS(=O)(=O)c1c[c]cc(Cl)c1 + [H]	475.3
fluoro	CS(=O)(=O)CNS(=O)(=O)c1cccc(F)c1	CS(=O)(=O)CNS(=O)(=O)c1c[c]cc(F)c1 + [H]	475.7
carboxy	CS(=O)(=O)CNS(=O)(=O)c1cccc(C(=O)O)c1	CS(=O)(=O)CNS(=O)(=O)c1c[c]cc(C(=O)O)c1 + [H]	476.2
cyano	CS(=O)(=O)CNS(=O)(=O)c1cccc(C#N)c1	CS(=O)(=O)CNS(=O)(=O)c1c[c]cc(C#N)c1 + [H]	477.2

**Deprotonation enthalpy**

substituent	molecule	product	deprotonation enthalpy (kJ/mol)
difluoromethyl	CC(=O)OC(C#N)CC(F)F	CC(=O)O[C-](C#N)CC(F)F	1492.3
chloromethyl	CC(=O)OC(C#N)CCCl	CC(=O)O[C-](C#N)CCCl	1499.6
silyl	CC(=O)OC(C#N)C[SiH3]	CC(=O)O[C-](C#N)C[SiH3]	1513.9
dimethylamino	CC(=O)OC(C#N)CN(C)C	CC(=O)O[C-](C#N)CN(C)C	1515.5
tert-butyl	CC(=O)OC(C#N)CC(C)(C)C	CC(=O)O[C-](C#N)CC(C)(C)C	1516.6
vinyl	C=CCC(C#N)OC(C)=O	C=CC[C-](C#N)OC(C)=O	1526.4
H	CC(=O)OC(C)C#N	CC(=O)O[C-](C)C#N	1535.3